## Bond strengths (computed, isolated molecules, 298.15 K, from a machine-learned potential, ±0.03 eV)

### CC(=O)c1cccnc1C(=O)Nc1ccc(C=O)cc1

bond: radicals formed, bond dissociation enthalpy (eV)
C-C: [CH3] + O=[C]c1cccnc1C(=O)Nc1ccc(C=O)cc1, 3.494
C-N: CC(=O)c1cccnc1[C]=O + [NH]c1ccc(C=O)cc1, 3.925
C-H: CC(=O)c1cccnc1C(=O)Nc1ccc([C]=O)cc1 + [H], 3.947
C-C: C[C]=O + O=Cc1ccc(NC(=O)c2[c]cccn2)cc1, 4.140
C-H: [CH2]C(=O)c1cccnc1C(=O)Nc1ccc(C=O)cc1 + [H], 4.168
C-C: CC(=O)c1[c]nccc1 + O=[C]Nc1ccc(C=O)cc1, 4.170
C-C: CC(=O)c1cccnc1C(=O)Nc1cc[c]cc1 + [CH]=O, 4.365
N-H: CC(=O)c1cccnc1C(=O)[N]c1ccc(C=O)cc1 + [H], 4.494
C-H: CC(=O)c1cc[c]nc1C(=O)Nc1ccc(C=O)cc1 + [H], 4.715
C-H: CC(=O)c1[c]ccnc1C(=O)Nc1ccc(C=O)cc1 + [H], 4.900
C-H: CC(=O)c1cccnc1C(=O)Nc1c[c]c(C=O)cc1 + [H], 4.914
C-H: CC(=O)c1cccnc1C(=O)Nc1[c]cc(C=O)cc1 + [H], 4.917
C-H: CC(=O)c1c[c]cnc1C(=O)Nc1ccc(C=O)cc1 + [H], 4.946
C-N: CC(=O)c1cccnc1C([NH])=O + O=Cc1cc[c]cc1, 5.060

### CC(=O)c1ccnc(C=C(NN)c2ccncn2)c1

N-N: CC(=O)c1ccnc(C=C([NH])c2ccncn2)c1 + [NH2], 2.138
N-H: CC(=O)c1ccnc(C=C(N[NH])c2ccncn2)c1 + [H], 3.402
N-H: CC(=O)c1ccnc(C=C([N]N)c2ccncn2)c1 + [H], 3.459
C-N: CC(=O)c1ccnc(C=[C]c2ccncn2)c1 + [NH]N, 3.576
C-C: [CH3] + NNC(=Cc1cc([C]=O)ccn1)c1ccncn1, 3.738
C-C: C[C]=O + NNC(=Cc1c[c]ccn1)c1ccncn1, 4.168
C-H: [CH2]C(=O)c1ccnc(C=C(NN)c2ccncn2)c1 + [H], 4.178
C-H: CC(=O)c1ccnc(C=C(NN)c2c[c]ncn2)c1 + [H], 4.639
C-H: CC(=O)c1c[c]nc(C=C(NN)c2ccncn2)c1 + [H], 4.677
C-H: CC(=O)c1ccnc(C=C(NN)c2ccn[c]n2)c1 + [H], 4.700
C-H: CC(=O)c1ccnc([C]=C(NN)c2ccncn2)c1 + [H], 4.716
C-C: CC(=O)c1ccnc(C=[C]NN)c1 + [c]1ccncn1, 4.717
C-H: CC(=O)c1[c]c(C=C(NN)c2ccncn2)ncc1 + [H], 4.887
C-H: CC(=O)c1ccnc(C=C(NN)c2[c]cncn2)c1 + [H], 4.929
C-H: CC(=O)c1[c]cnc(C=C(NN)c2ccncn2)c1 + [H], 4.936
C-C: CC(=O)c1c[c]ncc1 + [CH]=C(NN)c1ccncn1, 5.074

### CC(=O)c1ccnc(C=NO)n1

N-O: CC(=O)c1ccnc(C=[N])n1 + [OH], 2.750
O-H: CC(=O)c1ccnc(C=N[O])n1 + [H], 3.547
C-C: [CH3] + O=[C]c1ccnc(C=NO)n1, 3.920
C-C: C[C]=O + ON=Cc1n[c]ccn1, 3.996
C-H: [CH2]C(=O)c1ccnc(C=NO)n1 + [H], 4.133
C-H: CC(=O)c1ccnc([C]=NO)n1 + [H], 4.588
C-H: CC(=O)c1c[c]nc(C=NO)n1 + [H], 4.664
C-C: CC(=O)c1ccn[c]n1 + [CH]=NO, 4.671
C-H: CC(=O)c1[c]cnc(C=NO)n1 + [H], 5.065

### CC(=O)c1ccncc1NC1(N)CCSC1

C-N: CC(=O)c1ccncc1[NH] + N[C]1CCSC1, 3.213
C-N: CC(=O)c1ccncc1N[C]1CCSC1 + [NH2], 3.535
C-C: [CH3] + NC1(Nc2cnccc2[C]=O)CCSC1, 3.702
C-H: CC(=O)c1ccncc1NC1(N)[CH]SCC1 + [H], 3.945
C-H: CC(=O)c1ccncc1NC1(N)C[CH]SC1 + [H], 3.953
N-H: CC(=O)c1ccncc1[N]C1(N)CCSC1 + [H], 4.183
C-H: [CH2]C(=O)c1ccncc1NC1(N)CCSC1 + [H], 4.195
C-C: C[C]=O + NC1(Nc2[c]ccnc2)CCSC1, 4.295
C-H: CC(=O)c1ccncc1NC1(N)[CH]CSC1 + [H], 4.318
N-H: CC(=O)c1ccncc1NC1([NH])CCSC1 + [H], 4.370
C-N: CC(=O)c1[c]cncc1 + [NH]C1(N)CCSC1, 4.459
C-H: CC(=O)c1ccn[c]c1NC1(N)CCSC1 + [H], 4.590
C-H: CC(=O)c1c[c]ncc1NC1(N)CCSC1 + [H], 4.721
C-H: CC(=O)c1[c]cncc1NC1(N)CCSC1 + [H], 4.812

### CC(=O)c1ccnnc1

C-C: [CH3] + O=[C]c1ccnnc1, 3.765
C-C: C[C]=O + [c]1ccnnc1, 4.108
C-H: [CH2]C(=O)c1ccnnc1 + [H], 4.177
C-H: CC(=O)c1[c]nncc1 + [H], 4.675
C-H: CC(=O)c1c[c]nnc1 + [H], 4.743
C-H: CC(=O)c1[c]cnnc1 + [H], 4.808

### CC(=O)c1ccnnn1

C-C: [CH3] + O=[C]c1ccnnn1, 3.941
C-C: C[C]=O + [c]1ccnnn1, 4.018
C-H: [CH2]C(=O)c1ccnnn1 + [H], 4.133
C-H: CC(=O)c1c[c]nnn1 + [H], 4.687
C-H: CC(=O)c1[c]cnnn1 + [H], 4.939

### CC(=O)c1ccsc1C(=O)NC1CC1

C-C: [CH3] + O=[C]c1ccsc1C(=O)NC1CC1, 3.730
C-N: CC(=O)c1ccsc1[C]=O + [NH]C1CC1, 4.034
C-H: [CH2]C(=O)c1ccsc1C(=O)NC1CC1 + [H], 4.189
C-C: C[C]=O + O=C(NC1CC1)c1[c]ccs1, 4.376
C-H: CC(=O)c1ccsc1C(=O)N[C]1CC1 + [H], 4.406
N-H: CC(=O)c1ccsc1C(=O)[N]C1CC1 + [H], 4.462
C-C: CC(=O)c1[c]scc1 + O=[C]NC1CC1, 4.612
C-N: CC(=O)c1ccsc1C([NH])=O + [CH]1CC1, 4.664
C-H: CC(=O)c1ccsc1C(=O)NC1[CH]C1 + [H], 4.716
C-H: CC(=O)c1[c]csc1C(=O)NC1CC1 + [H], 4.928
C-H: CC(=O)c1c[c]sc1C(=O)NC1CC1 + [H], 5.098

### CC(=O)c1ccsc1C(OC#N)c1nc[nH]n1

C-O: CC(=O)c1ccsc1[CH]c1nc[nH]n1 + N#C[O], 1.774
C-H: CC(=O)c1ccsc1[C](OC#N)c1nc[nH]n1 + [H], 3.725
C-C: [CH3] + N#COC(c1nc[nH]n1)c1sccc1[C]=O, 3.749
C-C: CC(=O)c1ccsc1[CH]OC#N + [c]1nc[nH]n1, 4.050
C-H: [CH2]C(=O)c1ccsc1C(OC#N)c1nc[nH]n1 + [H], 4.192
C-C: CC(=O)c1[c]scc1 + N#CO[CH]c1nc[nH]n1, 4.285
C-C: C[C]=O + N#COC(c1nc[nH]n1)c1[c]ccs1, 4.350
C-O: CC(=O)c1ccsc1C([O])c1nc[nH]n1 + [C]#N, 4.720
N-H: CC(=O)c1ccsc1C(OC#N)C1=N[N]C=N1 + [H], 4.741
C-H: CC(=O)c1[c]csc1C(OC#N)c1nc[nH]n1 + [H], 5.001
C-H: CC(=O)c1c[c]sc1C(OC#N)c1nc[nH]n1 + [H], 5.092
C-H: CC(=O)c1ccsc1C(OC#N)c1n[c][nH]n1 + [H], 5.153